Calculated conformers of C#C[C@H]1CCc2nnc(O)nc2S1 (gas phase, atoms numbered as in the SMILES, hydrogens last, ±0.1 kcal/mol):

conformer: shape; energy above the lowest (kcal/mol)
1: N8-C9-O10-H20 0°; 0.00
2: N8-C9-O10-H20 0°; 0.41
3: N8-C9-O10-H20 -180°; 1.05
4: N8-C9-O10-H20 180°; 1.43